# Enthalpies of isomers (computed, isolated molecules, 298.15 K)

## C11H11ClO3 (±0.03 eV)

isomer                             relative enthalpy (eV)
COc1ccc(CC(=O)C(=O)CCl)cc1         0.851
CC(=O)O/C=C\OCc1ccc(Cl)cc1         0.846
COC(=O)/C=C/OCc1ccc(Cl)cc1         0.662
O=C(/C=C/CO)OCc1ccc(Cl)cc1         0.484
O=C(CCO)C(=O)Cc1ccc(Cl)cc1         0.364
O=C(O)CCO/C=C/c1ccc(Cl)cc1         0.214
O=C(O)C/C=C\[C@@H](O)c1ccc(Cl)cc1  0.015
O=C(/C=C(\O)c1ccc(Cl)cc1)CCO       0.000

## C11H11BrO2 (±0.01 eV)

isomer                       relative enthalpy (eV)
Cc1ccc(CC(=O)/C=C(/O)Br)cc1  0.498
Cc1ccc(CC(=O)/C=C(\O)Br)cc1  0.000

## C12H18N6OS (±0.013 eV)

isomer                                                relative enthalpy (eV)
C[C@@H]1C[C@@H](NC[C@@](O)(C2CC2)n2ncnn2)S[C@@H]1C#N  0.053
C[C@@H]1C[C@@H](NC[C@](O)(C2CC2)n2ncnn2)S[C@H]1C#N    0.023
C[C@@H]1C[C@@H](NC[C@@](O)(C2CC2)n2ncnn2)S[C@H]1C#N   0.012
C[C@@H]1C[C@@H](NC[C@](O)(C2CC2)n2ncnn2)S[C@@H]1C#N   0.000